Effects of one substituent (computed, gas phase, 298.15 K, ±3 kJ/mol)

**Bond dissociation enthalpy**

substituent      molecule              product                        bond dissociation enthalpy (kJ/mol)
chloro           FC(F)(F)CCCCCCl       FC(F)(F)CCC[CH]CCl + [H]       410
acetyl           CC(=O)CCCCCC(F)(F)F   CC(=O)C[CH]CCCC(F)(F)F + [H]   413
H                CCCCCC(F)(F)F         C[CH]CCCC(F)(F)F + [H]         414
amino            NCCCCCC(F)(F)F        NC[CH]CCCC(F)(F)F + [H]        414
methyl           CCCCCCC(F)(F)F        CC[CH]CCCC(F)(F)F + [H]        415
methoxycarbonyl  COC(=O)CCCCCC(F)(F)F  COC(=O)C[CH]CCCC(F)(F)F + [H]  415
formyl           O=CCCCCCC(F)(F)F      O=CC[CH]CCCC(F)(F)F + [H]      415
fluoro           FCCCCCC(F)(F)F        FC[CH]CCCC(F)(F)F + [H]        419

substituent      molecule                 product                             bond dissociation enthalpy (kJ/mol)
methylthio       CSCCCCCc1ccccc1          [CH2]CSC + [CH2]CCc1ccccc1          369
methylsulfonyl   CS(=O)(=O)CCCCCc1ccccc1  [CH2]CS(C)(=O)=O + [CH2]CCc1ccccc1  372
formyl           O=CCCCCCc1ccccc1         [CH2]CC=O + [CH2]CCc1ccccc1         373
cyclopropyl      c1ccc(CCCCCC2CC2)cc1     [CH2]CCc1ccccc1 + [CH2]CC1CC1       373
carboxy          O=C(O)CCCCCc1ccccc1      [CH2]CC(=O)O + [CH2]CCc1ccccc1      375
hydroperoxy      OOCCCCCc1ccccc1          [CH2]COO + [CH2]CCc1ccccc1          376
phenyl           c1ccc(CCCCCc2ccccc2)cc1  [CH2]Cc1ccccc1 + [CH2]CCc1ccccc1    376
methoxycarbonyl  COC(=O)CCCCCc1ccccc1     [CH2]CC(=O)OC + [CH2]CCc1ccccc1     377

**Imine formation with methylamine with CN**

substituent      molecule                            product                                  reaction enthalpy (kJ/mol)
methylsulfonyl   C[Si](C)(C)CC(=O)C(O)S(C)(=O)=O     CN=C(C[Si](C)(C)C)C(O)S(C)(=O)=O + O     -12
carboxy          C[Si](C)(C)CC(=O)C(O)C(=O)O         CN=C(C[Si](C)(C)C)C(O)C(=O)O + O         -10
4-fluorophenyl   C[Si](C)(C)CC(=O)C(O)c1ccc(F)cc1    CN=C(C[Si](C)(C)C)C(O)c1ccc(F)cc1 + O    -6
4-cyanophenyl    C[Si](C)(C)CC(=O)C(O)c1ccc(C#N)cc1  CN=C(C[Si](C)(C)C)C(O)c1ccc(C#N)cc1 + O  -4
H                C[Si](C)(C)CC(=O)CO                 CN=C(CO)C[Si](C)(C)C + O                 0
4-methoxyphenyl  COc1ccc(C(O)C(=O)C[Si](C)(C)C)cc1   CN=C(C[Si](C)(C)C)C(O)c1ccc(OC)cc1 + O   0